**Calculated conformers of C=CC[C@@H](C=C)OC/C=C\CC#N (gas phase, atoms numbered as in the SMILES, hydrogens last, from a machine-learned potential, ±0.4 kJ/mol)**

{"conformer": "1", "shape": "C1-C2-C3-C4 -119°; C2-C3-C4-C5 173°; C3-C4-C5-C6 107°; C3-C4-O7-C8 161°; C4-O7-C8-C9 -72°", "delta_e_kj_per_mol": 0.00}
{"conformer": "2", "shape": "C1-C2-C3-C4 116°; C2-C3-C4-C5 64°; C3-C4-C5-C6 -120°; C3-C4-O7-C8 170°; C4-O7-C8-C9 -67°", "delta_e_kj_per_mol": 0.00}
{"conformer": "3", "shape": "C1-C2-C3-C4 -125°; C2-C3-C4-C5 -70°; C3-C4-C5-C6 124°; C3-C4-O7-C8 64°; C4-O7-C8-C9 172°", "delta_e_kj_per_mol": 0.56}
{"conformer": "4", "shape": "C1-C2-C3-C4 -125°; C2-C3-C4-C5 -70°; C3-C4-C5-C6 123°; C3-C4-O7-C8 64°; C4-O7-C8-C9 172°", "delta_e_kj_per_mol": 0.57}
{"conformer": "5", "shape": "C1-C2-C3-C4 -121°; C2-C3-C4-C5 66°; C3-C4-C5-C6 -122°; C3-C4-O7-C8 167°; C4-O7-C8-C9 173°", "delta_e_kj_per_mol": 3.42}